Conformers of N[C@@H]1C[C@@H](C[C@@]2(B(O)OC(F)F)NC[C@@H]3CCO[C@@H]32)NN1 (calculated, isolated molecules, atoms numbered as in the SMILES, hydrogens last, from a machine-learned potential, ±0.1 kcal/mol)

conformer: shape | energy above the lowest (kcal/mol)
1: H22-N1-C2-C3 -60°; C3-C4-C5-C6 -173°; C4-C5-C6-B7 178°; C5-C6-B7-O8 120°; C6-B7-O8-H30 -3°; hydrogen bond O8-H···N13 2.03 Å | 0.00
2: H22-N1-C2-C3 60°; C3-C4-C5-C6 -172°; C4-C5-C6-B7 -58°; C5-C6-B7-O8 125°; C6-B7-O8-H30 171° | 0.58
3: H22-N1-C2-C3 176°; C3-C4-C5-C6 -64°; C4-C5-C6-B7 -55°; C5-C6-B7-O8 -27°; C6-B7-O8-H30 176° | 4.35